## Reaction energies, calculated (gas phase, 298.15 K, ±2 to 5 kJ/mol)

reaction: reaction enthalpy (kJ/mol); Gibbs energy of reaction (kJ/mol)
FC(F)c1ccc2ccccc2c1 + O[N+](=O)[O-] (nitric acid) ⇌ O=[N+]([O-])c1ccc2ccc(C(F)F)cc2c1 + O (water): -125.5; -119.5
FC(F)c1ccc2ccccc2c1 + ClCl (chlorine) ⇌ FC(F)c1ccc2cccc(Cl)c2c1 + Cl (hydrogen chloride): -120.8; -118.4
FC(F)c1ccc2ccccc2c1 + C (methane) ⇌ Cc1ccc2ccccc2c1 + FCF: 23.6; 14.4
FC(F)c1ccc2ccccc2c1 + ClCl (chlorine) ⇌ FC(F)(Cl)c1ccc2ccccc2c1 + Cl (hydrogen chloride): -125.7; -121.7
FC(F)c1ccccc1CSc1ncsn1 + ClCl (chlorine) ⇌ FC(F)c1ccccc1C(Cl)Sc1ncsn1 + Cl (hydrogen chloride): -104.1; -101.8
FC(F)c1ccccc1CSc1ncsn1 + C (methane) ⇌ CSc1ncsn1 + Cc1ccccc1C(F)F: 12.9; -2.2
FC(F)c1ccccc1CSc1ncsn1 + OO (hydrogen peroxide) ⇌ O=S(Cc1ccccc1C(F)F)c1ncsn1 + O (water): -186.5; -180.5
FC(F)c1ccccc1CSc1ncsn1 + O[N+](=O)[O-] (nitric acid) ⇌ O=[N+]([O-])c1cccc(C(F)F)c1CSc1ncsn1 + O (water): -111.1; -102.8
FC(F)c1ccccc1OC(F)(F)F + C (methane) ⇌ Cc1ccccc1OC(F)(F)F + FCF: 12.8; 3.9
FC(F)c1ccccc1OC(F)(F)F + ClCl (chlorine) ⇌ FC(F)c1ccc(Cl)cc1OC(F)(F)F + Cl (hydrogen chloride): -118.4; -116.5
FC(F)c1ccccc1OC(F)(F)F + ClCl (chlorine) ⇌ FC(F)c1cccc(Cl)c1OC(F)(F)F + Cl (hydrogen chloride): -108.2; -105.0
FC(F)c1ccccc1OC(F)(F)F + O[N+](=O)[O-] (nitric acid) ⇌ O=[N+]([O-])c1ccc(C(F)F)c(OC(F)(F)F)c1 + O (water): -116.1; -110.3
FC(F)c1ccnc(C(Cl)OCc2nnncc2OC(F)(F)F)n1 + C (methane) ⇌ COC(Cl)c1nccc(C(F)F)n1 + Cc1nnncc1OC(F)(F)F: 4.1; -15.8
FC(F)c1ccnc(C(Cl)OCc2nnncc2OC(F)(F)F)n1 + ClCl (chlorine) ⇌ FC(F)c1ccnc(C(Cl)OCc2nnnc(Cl)c2OC(F)(F)F)n1 + Cl (hydrogen chloride): -107.9; -103.2
FC(F)c1ccnc(C(Cl)OCc2nnncc2OC(F)(F)F)n1 + ClCl (chlorine) ⇌ FC(F)c1ccnc(C(Cl)OC(Cl)c2nnncc2OC(F)(F)F)n1 + Cl (hydrogen chloride): -113.8; -111.2
FC(F)c1ccnc(C(Cl)OCc2nnncc2OC(F)(F)F)n1 + ClCl (chlorine) ⇌ FC(F)c1ccnc(C(Cl)(Cl)OCc2nnncc2OC(F)(F)F)n1 + Cl (hydrogen chloride): -102.5; -97.1
FC(F)c1ccnnn1 + O[N+](=O)[O-] (nitric acid) ⇌ O=[N+]([O-])c1cnnnc1C(F)F + O (water): -71.0; -63.8
FC(F)c1ccnnn1 + ClCl (chlorine) ⇌ FC(F)c1cc(Cl)nnn1 + Cl (hydrogen chloride): -118.2; -115.9
FC(F)c1ccnnn1 + ClCl (chlorine) ⇌ FC(F)(Cl)c1ccnnn1 + Cl (hydrogen chloride): -112.2; -108.0
FC(F)c1ccnnn1 + ClCl (chlorine) ⇌ FC(F)c1nnncc1Cl + Cl (hydrogen chloride): -105.6; -102.9
FC(F)c1ccoc1 + O[N+](=O)[O-] (nitric acid) ⇌ O=[N+]([O-])c1cc(C(F)F)co1 + O (water): -98.9; -93.3
FC(F)c1ccoc1 + ClCl (chlorine) ⇌ FC(F)c1cocc1Cl + Cl (hydrogen chloride): -104.9; -102.7
FC(F)c1ccoc1 + ClCl (chlorine) ⇌ FC(F)(Cl)c1ccoc1 + Cl (hydrogen chloride): -123.7; -120.1
FC(F)c1ccoc1 + O[N+](=O)[O-] (nitric acid) ⇌ O=[N+]([O-])c1occc1C(F)F + O (water): -97.8; -91.4
FC(F)c1ccsn1 + ClCl (chlorine) ⇌ FC(F)c1nscc1Cl + Cl (hydrogen chloride): -101.8; -99.3
FC(F)c1ccsn1 + ClCl (chlorine) ⇌ FC(F)(Cl)c1ccsn1 + Cl (hydrogen chloride): -114.3; -110.3
FC(F)c1ccsn1 + O[N+](=O)[O-] (nitric acid) ⇌ O=[N+]([O-])c1csnc1C(F)F + O (water): -89.1; -81.7
FC(F)c1cn[nH]c1 + ClCl (chlorine) ⇌ FC(F)c1cn[nH]c1Cl + Cl (hydrogen chloride): -107.4; -105.3
FC(F)c1cn[nH]c1 + ClCl (chlorine) ⇌ FC(F)(Cl)c1cn[nH]c1 + Cl (hydrogen chloride): -124.1; -120.4
FC(F)c1cn[nH]c1 + C (methane) ⇌ Cc1cn[nH]c1 + FCF: 24.3; 15.5
FC(F)c1cn[nH]c1 + O[N+](=O)[O-] (nitric acid) ⇌ O=[N+]([O-])c1[nH]ncc1C(F)F + O (water): -102.3; -95.3